**Calculated enthalpies of isomers of C15H18O (gas phase, 298.15 K, machine-learned potential, ±1.1 kJ/mol)**

| isomer | enthalpy above the lowest of these (kJ/mol) |
| --- | --- |
| O=C(/C=C\CC1CC1)CCc1ccccc1 | 5 |
| O=C(/C=C/CC1CC1)CCc1ccccc1 | 0 |